## Geometry and vibrations of CSCC#CCCO, C6H10OS, calculated (gas phase, Å, at the energy minimum)

Harmonic vibrations (cm^-1): 26, 47, 70, 132, 155, 185, 244, 282, 328, 381, 418, 450, 566, 700, 731, 767, 863, 869, 944, 983, 1009, 1072, 1098, 1164, 1208, 1212, 1247, 1268, 1359, 1361, 1393, 1428, 1463, 1474, 1475, 1494, 1517, 2308, 3026, 3043, 3049, 3055, 3096, 3110, 3114, 3132, 3150, 3791
Zero-point energy: 390 kJ/mol
Entropy at 298.15 K (vibrations below 60 cm^-1 counted as 60): 421.5 J/(mol K)
Rotational constants (GHz): 2.897, 0.813, 0.719

18
CSCC#CCCO
C 0.46 1.13 2.50
S 0.98 -0.59 2.57
C 1.97 -0.64 1.05
C 1.17 -0.37 -0.14
C 0.47 -0.10 -1.08
C -0.50 0.16 -2.14
C -1.79 -0.62 -1.89
O -2.35 -0.33 -0.64
H -0.11 1.32 1.59
H 1.32 1.80 2.54
H -0.17 1.31 3.36
H 2.40 -1.64 1.01
H 2.79 0.07 1.13
H -0.09 -0.11 -3.12
H -0.73 1.23 -2.16
H -2.53 -0.36 -2.64
H -1.58 -1.69 -1.98
H -1.71 -0.57 0.04